**Vibrations (computed, gas phase, harmonic)**

**N#C/C=C/c1cc(O[C@@]2(N)CCCOC2)no1, C11H13N3O3**

Harmonic vibrations (cm^-1): 25, 57, 64, 82, 114, 122, 157, 203, 232, 238, 250, 283, 323, 358, 385, 399, 417, 445, 472, 480, 499, 513, 536, 659, 664, 707, 722, 772, 791, 800, 802, 856, 872, 892, 898, 948, 961, 980, 992, 1009, 1019, 1036, 1056, 1060, 1095, 1099, 1160, 1169, 1213, 1245, 1256, 1276, 1322, 1327, 1334, 1348, 1370, 1385, 1406, 1413, 1426, 1475, 1481, 1495, 1500, 1512, 1534, 1615, 1672, 1700, 2275, 2976, 3006, 3048, 3056, 3101, 3108, 3117, 3122, 3202, 3208, 3286, 3528, 3623
Zero-point energy: 6.486 eV
Entropy at 298.15 K (vibrations below 60 cm^-1 counted as 60): 518.6 J/(mol K)
Rotational constants (GHz): 2.081, 0.162, 0.158

**N#C/C=C\c1cc(O[C@@]2(N)CCCOC2)no1, C11H13N3O3**

Harmonic vibrations (cm^-1): 22, 43, 74, 87, 117, 130, 169, 194, 226, 276, 292, 314, 349, 374, 392, 399, 407, 445, 478, 499, 531, 534, 618, 627, 662, 703, 739, 772, 774, 795, 826, 836, 850, 882, 907, 940, 954, 976, 986, 997, 1025, 1027, 1059, 1065, 1097, 1150, 1163, 1175, 1213, 1220, 1224, 1272, 1277, 1306, 1332, 1359, 1388, 1406, 1411, 1420, 1431, 1474, 1482, 1490, 1499, 1512, 1536, 1640, 1664, 1673, 2271, 2978, 3011, 3047, 3057, 3096, 3110, 3118, 3140, 3197, 3219, 3294, 3515, 3605
Zero-point energy: 6.500 eV
Entropy at 298.15 K (vibrations below 60 cm^-1 counted as 60): 511.5 J/(mol K)
Rotational constants (GHz): 0.940, 0.250, 0.225